**Vibrations, calculated (gas phase, harmonic)**

C[C@H]1CC[C@H](Cc2nnno2)[C@@H](C(=O)O)CC[C@@H]1F, C12H18FN3O3:

Harmonic vibrations (cm^-1): 23, 40, 42, 46, 69, 92, 116, 127, 168, 194, 219, 226, 250, 280, 293, 314, 333, 347, 379, 392, 421, 440, 468, 531, 555, 600, 627, 645, 682, 688, 714, 745, 774, 793, 828, 849, 874, 897, 902, 915, 963, 971, 1010, 1016, 1033, 1045, 1049, 1068, 1086, 1098, 1109, 1132, 1140, 1152, 1173, 1184, 1206, 1227, 1247, 1255, 1279, 1297, 1309, 1328, 1336, 1342, 1354, 1366, 1371, 1380, 1389, 1396, 1408, 1414, 1418, 1432, 1437, 1438, 1476, 1487, 1495, 1498, 1506, 1514, 1517, 1593, 1805, 3017, 3024, 3032, 3033, 3042, 3045, 3059, 3063, 3064, 3072, 3075, 3081, 3103, 3108, 3118, 3121, 3131, 3767
Zero-point energy: 192.4 kcal/mol
Entropy at 298.15 K (vibrations below 60 cm^-1 counted as 60): 571.4 J/(mol K)
Rotational constants (GHz): 0.484, 0.253, 0.184

C[C@H]1CC[C@](Cl)(/C=N/O)N[C@H]1[Si](C)(C)COC1CCCCC1, C16H31ClN2O2Si:

Harmonic vibrations (cm^-1): 13, 19, 34, 49, 68, 78, 91, 100, 109, 127, 131, 146, 161, 171, 173, 189, 196, 207, 210, 226, 236, 242, 268, 272, 307, 317, 328, 339, 342, 372, 389, 407, 438, 442, 458, 471, 486, 492, 530, 557, 575, 619, 640, 670, 699, 708, 740, 757, 782, 798, 812, 822, 831, 847, 861, 864, 871, 903, 912, 940, 942, 945, 962, 970, 981, 997, 1040, 1046, 1056, 1069, 1075, 1090, 1093, 1126, 1136, 1142, 1161, 1182, 1190, 1193, 1216, 1245, 1260, 1274, 1275, 1282, 1284, 1287, 1289, 1291, 1309, 1325, 1339, 1342, 1352, 1371, 1373, 1378, 1386, 1386, 1395, 1406, 1411, 1414, 1417, 1446, 1459, 1467, 1470, 1473, 1478, 1485, 1488, 1492, 1494, 1494, 1499, 1505, 1511, 1513, 1541, 1698, 2954, 2958, 2981, 2997, 3018, 3019, 3020, 3025, 3025, 3027, 3028, 3031, 3033, 3034, 3040, 3076, 3077, 3080, 3083, 3087, 3090, 3105, 3106, 3107, 3116, 3117, 3130, 3144, 3156, 3583, 3841
Zero-point energy: 289.0 kcal/mol
Entropy at 298.15 K (vibrations below 60 cm^-1 counted as 60): 714.3 J/(mol K)
Rotational constants (GHz): 0.531, 0.096, 0.090

CS(=O)(=O)[C@@]1(Cl)CC[C@H](C)CC1, C8H15ClO2S:

Harmonic vibrations (cm^-1): 55, 75, 150, 182, 187, 200, 220, 240, 252, 275, 294, 306, 346, 370, 409, 428, 482, 489, 511, 563, 603, 762, 790, 796, 840, 915, 920, 950, 966, 972, 984, 1000, 1031, 1056, 1118, 1119, 1166, 1178, 1189, 1202, 1275, 1282, 1298, 1341, 1344, 1349, 1363, 1377, 1391, 1395, 1412, 1417, 1459, 1464, 1481, 1488, 1494, 1502, 1506, 1507, 3001, 3028, 3032, 3036, 3043, 3048, 3069, 3080, 3083, 3103, 3104, 3111, 3117, 3170, 3194
Zero-point energy: 142.9 kcal/mol
Entropy at 298.15 K (vibrations below 60 cm^-1 counted as 60): 462.3 J/(mol K)
Rotational constants (GHz): 1.359, 0.489, 0.463

CS(=O)(=O)[C@@]1(Cl)CC[C@@H](C)CC1, C8H15ClO2S:

Harmonic vibrations (cm^-1): 55, 78, 156, 179, 184, 196, 203, 228, 269, 285, 300, 349, 372, 385, 392, 411, 476, 503, 530, 595, 626, 761, 781, 794, 822, 905, 911, 963, 971, 975, 982, 995, 1025, 1054, 1083, 1103, 1163, 1176, 1187, 1200, 1249, 1271, 1311, 1348, 1360, 1365, 1366, 1376, 1383, 1395, 1406, 1423, 1459, 1465, 1482, 1489, 1490, 1505, 1513, 1516, 3032, 3035, 3041, 3049, 3055, 3058, 3069, 3085, 3088, 3107, 3110, 3113, 3120, 3170, 3193
Zero-point energy: 143.1 kcal/mol
Entropy at 298.15 K (vibrations below 60 cm^-1 counted as 60): 460.1 J/(mol K)
Rotational constants (GHz): 1.182, 0.565, 0.502

C[C@H]1CC[C@@](F)(C(F)(F)F)CNC1, C8H13F4N:

Harmonic vibrations (cm^-1): 62, 70, 120, 172, 212, 226, 247, 260, 289, 316, 326, 364, 369, 395, 448, 467, 494, 556, 584, 595, 653, 728, 772, 820, 877, 895, 924, 947, 958, 1008, 1046, 1076, 1100, 1119, 1146, 1179, 1200, 1204, 1223, 1243, 1252, 1282, 1316, 1326, 1345, 1359, 1368, 1400, 1405, 1412, 1418, 1444, 1478, 1491, 1494, 1499, 1505, 1507, 1512, 2931, 2990, 3025, 3030, 3039, 3065, 3075, 3082, 3103, 3110, 3114, 3117, 3581
Zero-point energy: 134.0 kcal/mol
Entropy at 298.15 K (vibrations below 60 cm^-1 counted as 60): 451.9 J/(mol K)
Rotational constants (GHz): 1.415, 0.526, 0.479

C[C@H]1CC[C@](F)(CN)C[C@]1(C)S(C)(=O)=O, C10H20FNO2S:

Harmonic vibrations (cm^-1): 54, 68, 102, 119, 158, 175, 199, 216, 228, 230, 253, 257, 267, 284, 295, 314, 325, 349, 353, 377, 414, 426, 483, 504, 514, 529, 539, 626, 691, 743, 762, 807, 858, 869, 881, 928, 944, 960, 969, 976, 980, 1024, 1030, 1051, 1082, 1101, 1112, 1128, 1152, 1160, 1200, 1208, 1222, 1239, 1257, 1289, 1325, 1345, 1350, 1351, 1356, 1384, 1386, 1397, 1409, 1420, 1426, 1439, 1461, 1466, 1476, 1488, 1496, 1501, 1505, 1510, 1512, 1520, 1657, 2994, 3033, 3035, 3042, 3046, 3047, 3056, 3067, 3083, 3086, 3094, 3109, 3120, 3131, 3151, 3157, 3167, 3188, 3514, 3601
Zero-point energy: 190.4 kcal/mol
Entropy at 298.15 K (vibrations below 60 cm^-1 counted as 60): 524.0 J/(mol K)
Rotational constants (GHz): 0.821, 0.430, 0.348